Tautomeric equilibria, computed (isolated molecules, 298.15 K, ±0.014 to 0.03 eV)

{"tautomer_a": "CC(=O)Nc1cnc([N+](=O)[O-])[nH]1", "tautomer_b": "CC(=O)Nc1c[nH]c([N+](=O)[O-])n1", "delta_h_a_to_b_ev": -0.110, "delta_g_a_to_b_ev": -0.108}
{"tautomer_a": "C=C(O)Nc1c[nH]c([N+](=O)[O-])n1", "tautomer_b": "CC(=O)Nc1c[nH]c([N+](=O)[O-])n1", "delta_h_a_to_b_ev": -1.143, "delta_g_a_to_b_ev": -1.161}
{"tautomer_a": "C=C(O)Nc1cnc([N+](=O)[O-])[nH]1", "tautomer_b": "CC(=O)Nc1c[nH]c([N+](=O)[O-])n1", "delta_h_a_to_b_ev": -1.251, "delta_g_a_to_b_ev": -1.265}
{"tautomer_a": "CC(O)=Nc1cnc([N+](=O)[O-])[nH]1", "tautomer_b": "CC(=O)Nc1c[nH]c([N+](=O)[O-])n1", "delta_h_a_to_b_ev": -0.550, "delta_g_a_to_b_ev": -0.582}
{"tautomer_a": "C=C(O)C1C=CCOO1", "tautomer_b": "CC(=O)C1C=CCOO1", "delta_h_a_to_b_ev": -0.477, "delta_g_a_to_b_ev": -0.508}
{"tautomer_a": "C=C(O)C1=CCCOO1", "tautomer_b": "CC(=O)C1C=CCOO1", "delta_h_a_to_b_ev": -0.347, "delta_g_a_to_b_ev": -0.355}
{"tautomer_a": "CC(=O)C1=CCCOO1", "tautomer_b": "CC(=O)C1C=CCOO1", "delta_h_a_to_b_ev": 0.134, "delta_g_a_to_b_ev": 0.150}
{"tautomer_a": "CC(O)=C1C=CCOO1", "tautomer_b": "CC(=O)C1C=CCOO1", "delta_h_a_to_b_ev": -0.145, "delta_g_a_to_b_ev": -0.153}
{"tautomer_a": "CC(C)(F)C=CO", "tautomer_b": "CC(C)(F)CC=O", "delta_h_a_to_b_ev": -0.406, "delta_g_a_to_b_ev": -0.402}
{"tautomer_a": "C=CC(Cc1ccccc1)OC(O)=CC(C)(C)C", "tautomer_b": "C=CC(Cc1ccccc1)OC(=O)CC(C)(C)C", "delta_h_a_to_b_ev": -1.217, "delta_g_a_to_b_ev": -1.217}
{"tautomer_a": "CC(C)N1CCOC(=C(N)O)C1", "tautomer_b": "CC(C)N1CCOC(C(N)=O)C1", "delta_h_a_to_b_ev": -1.131, "delta_g_a_to_b_ev": -1.116}
{"tautomer_a": "CC(C)N1CCOC(C(=N)O)C1", "tautomer_b": "CC(C)N1CCOC(C(N)=O)C1", "delta_h_a_to_b_ev": -0.543, "delta_g_a_to_b_ev": -0.556}
{"tautomer_a": "OCN=C(O)NCc1ccccc1", "tautomer_b": "O=C(NCO)NCc1ccccc1", "delta_h_a_to_b_ev": -0.704, "delta_g_a_to_b_ev": -0.715}
{"tautomer_a": "OCNC(O)=NCc1ccccc1", "tautomer_b": "O=C(NCO)NCc1ccccc1", "delta_h_a_to_b_ev": -0.721, "delta_g_a_to_b_ev": -0.727}
{"tautomer_a": "N#Cc1nc(=S)cc[nH]1", "tautomer_b": "N#Cc1nccc(S)n1", "delta_h_a_to_b_ev": -0.559, "delta_g_a_to_b_ev": -0.550}
{"tautomer_a": "N#Cc1nccc(=S)[nH]1", "tautomer_b": "N#Cc1nccc(S)n1", "delta_h_a_to_b_ev": -0.146, "delta_g_a_to_b_ev": -0.156}